# Computed conformers (gas phase, atoms numbered as in the SMILES, hydrogens last, from a machine-learned potential, ±0.1 kcal/mol)

## CC(=O)Nc1ccc([C@@H](C#N)N[C@@H]2CCCCN2)cc1

conformer: shape | energy above the lowest (kcal/mol)
1: C1-C2-N4-C5 -180°; C2-N4-C5-C6 2°; C7-C8-C9-C10 171°; C8-C9-N12-C13 -67°; C9-N12-C13-C14 -152°; N12 on C13 axial | 0.00
2: C1-C2-N4-C5 -178°; C2-N4-C5-C6 -6°; C7-C8-C9-C10 -175°; C8-C9-N12-C13 154°; C9-N12-C13-C14 175°; N12 on C13 equatorial | 0.81
3: C1-C2-N4-C5 177°; C2-N4-C5-C6 9°; C7-C8-C9-C10 109°; C8-C9-N12-C13 99°; C9-N12-C13-C14 68°; N12 on C13 equatorial | 2.63
4: C1-C2-N4-C5 179°; C2-N4-C5-C6 174°; C7-C8-C9-C10 110°; C8-C9-N12-C13 169°; C9-N12-C13-C14 -78°; N12 on C13 axial | 2.68
5: C1-C2-N4-C5 -180°; C2-N4-C5-C6 -2°; C7-C8-C9-C10 -75°; C8-C9-N12-C13 99°; C9-N12-C13-C14 68°; N12 on C13 equatorial | 2.90

## CC(=O)Nc1ccc([C@@H](C#N)N[C@H]2CCCCN2)cc1

1: C1-C2-N4-C5 176°; C2-N4-C5-C6 5°; C7-C8-C9-C10 130°; C8-C9-N12-C13 168°; C9-N12-C13-C14 177°; N12 on C13 equatorial | 0.00
2: C1-C2-N4-C5 -178°; C2-N4-C5-C6 175°; C7-C8-C9-C10 163°; C8-C9-N12-C13 -52°; C9-N12-C13-C14 -176°; N12 on C13 equatorial | 0.68
3: C1-C2-N4-C5 -177°; C2-N4-C5-C6 -2°; C7-C8-C9-C10 123°; C8-C9-N12-C13 174°; C9-N12-C13-C14 -173°; N12 on C13 axial | 0.76
4: C1-C2-N4-C5 179°; C2-N4-C5-C6 -7°; C7-C8-C9-C10 -68°; C8-C9-N12-C13 175°; C9-N12-C13-C14 -172°; N12 on C13 axial | 1.28
5: C1-C2-N4-C5 -177°; C2-N4-C5-C6 173°; C7-C8-C9-C10 128°; C8-C9-N12-C13 53°; C9-N12-C13-C14 69°; N12 on C13 axial | 2.82

## CC(=O)N[C@@H]1CNc2ccc(SC(=O)n3cnnc3)nc21

1: C1-C2-N4-C5 179°; C2-N4-C5-C6 -71°; C10-C11-S12-C13 -138°; C11-S12-C13-O14 -156°; S12-C13-N15-C16 34°; hydrogen bond N4-H···N18 2.24 Å | 0.00
2: C1-C2-N4-C5 -171°; C2-N4-C5-C6 -64°; C10-C11-S12-C13 99°; C11-S12-C13-O14 -5°; S12-C13-N15-C16 -4° | 0.57
3: C1-C2-N4-C5 162°; C2-N4-C5-C6 62°; C10-C11-S12-C13 -112°; C11-S12-C13-O14 4°; S12-C13-N15-C16 -177° | 1.67
4: C1-C2-N4-C5 -174°; C2-N4-C5-C6 -72°; C10-C11-S12-C13 84°; C11-S12-C13-O14 -4°; S12-C13-N15-C16 -4° | 1.73
5: C1-C2-N4-C5 -172°; C2-N4-C5-C6 -74°; C10-C11-S12-C13 84°; C11-S12-C13-O14 -3°; S12-C13-N15-C16 176° | 1.93